Conformers of NCn1nnc(C[C@H](N)[C@@H]2CCN(C(=O)NC3CCCC3)CO2)n1 (computed, gas phase, atoms numbered as in the SMILES, hydrogens last, ±0.4 kJ/mol)

conformer: shape, energy above the lowest (kJ/mol)
1: H25-N1-C2-N3 -61°; N1-C2-N3-N4 102°; N5-C6-C7-C8 -72°; C6-C7-C8-N9 -55°; C7-C8-N9-H32 -175°, 0.0
2: H25-N1-C2-N3 -60°; N1-C2-N3-N4 -101°; N5-C6-C7-C8 -66°; C6-C7-C8-N9 74°; C7-C8-N9-H32 -170°, 5.6
3: H25-N1-C2-N3 61°; N1-C2-N3-N4 -99°; N5-C6-C7-C8 63°; C6-C7-C8-N9 -74°; C7-C8-N9-H32 166°; hydrogen bond N9-H···N5 2.29 Å, 7.3
4: H25-N1-C2-N3 150°; N1-C2-N3-N4 89°; N5-C6-C7-C8 -110°; C6-C7-C8-N9 -172°; C7-C8-N9-H32 -65°, 12.8
5: H25-N1-C2-N3 -61°; N1-C2-N3-N4 -104°; N5-C6-C7-C8 -123°; C6-C7-C8-N9 -167°; C7-C8-N9-H32 69°, 16.7